# Conformers (computed, gas phase, atoms numbered as in the SMILES, hydrogens last, ±0.4 kJ/mol)

## C[C@@H](CCc1ccccc1)CC1CC1

| conformer | shape | relative energy (kJ/mol) |
| --- | --- | --- |
| 1 | C1-C2-C3-C4 -174°; C2-C3-C4-C5 58°; C3-C4-C5-C6 -109°; C1-C2-C11-C12 62°; C2-C11-C12-C13 78° | 0.0 |
| 2 | C1-C2-C3-C4 -62°; C2-C3-C4-C5 -59°; C3-C4-C5-C6 -65°; C1-C2-C11-C12 174°; C2-C11-C12-C13 -146° | 1.7 |
| 3 | C1-C2-C3-C4 -173°; C2-C3-C4-C5 58°; C3-C4-C5-C6 71°; C1-C2-C11-C12 62°; C2-C11-C12-C13 -164° | 2.4 |
| 4 | C1-C2-C3-C4 -59°; C2-C3-C4-C5 -174°; C3-C4-C5-C6 99°; C1-C2-C11-C12 176°; C2-C11-C12-C13 -147° | 3.2 |
| 5 | C1-C2-C3-C4 -61°; C2-C3-C4-C5 -174°; C3-C4-C5-C6 89°; C1-C2-C11-C12 63°; C2-C11-C12-C13 -163° | 3.5 |

## C=C[C@@H](S/C=C/Cl)[S@](C)=O

| conformer | shape | relative energy (kJ/mol) |
| --- | --- | --- |
| 1 | C1-C2-C3-S4 146°; C2-C3-S4-C5 -160°; C3-S4-C5-C6 129°; C2-C3-S8-C9 -60° | 0.0 |
| 2 | C1-C2-C3-S4 115°; C2-C3-S4-C5 49°; C3-S4-C5-C6 -131°; C2-C3-S8-C9 58° | 0.9 |
| 3 | C1-C2-C3-S4 4°; C2-C3-S4-C5 -139°; C3-S4-C5-C6 -48°; C2-C3-S8-C9 -72° | 2.5 |
| 4 | C1-C2-C3-S4 12°; C2-C3-S4-C5 65°; C3-S4-C5-C6 143°; C2-C3-S8-C9 161° | 3.5 |

## C=C[C@@H](S/C=C\Cl)[S@@](C)=O

| conformer | shape | relative energy (kJ/mol) |
| --- | --- | --- |
| 1 | C1-C2-C3-S4 6°; C2-C3-S4-C5 -166°; C3-S4-C5-C6 -173°; C2-C3-S8-C9 -57° | 0.0 |
| 2 | C1-C2-C3-S4 155°; C2-C3-S4-C5 -169°; C3-S4-C5-C6 -177°; C2-C3-S8-C9 -50° | 1.2 |
| 3 | C1-C2-C3-S4 -111°; C2-C3-S4-C5 58°; C3-S4-C5-C6 -175°; C2-C3-S8-C9 175° | 1.9 |
| 4 | C1-C2-C3-S4 2°; C2-C3-S4-C5 -80°; C3-S4-C5-C6 -179°; C2-C3-S8-C9 -65° | 5.2 |

## C=C[C@@H](S/C=C\Cl)[S@](C)=O

| conformer | shape | relative energy (kJ/mol) |
| --- | --- | --- |
| 1 | C1-C2-C3-S4 148°; C2-C3-S4-C5 -166°; C3-S4-C5-C6 170°; C2-C3-S8-C9 -63° | 0.0 |
| 2 | C1-C2-C3-S4 116°; C2-C3-S4-C5 57°; C3-S4-C5-C6 -162°; C2-C3-S8-C9 61° | 2.1 |
| 3 | C1-C2-C3-S4 143°; C2-C3-S4-C5 60°; C3-S4-C5-C6 -173°; C2-C3-S8-C9 166° | 6.4 |
| 4 | C1-C2-C3-S4 124°; C2-C3-S4-C5 -65°; C3-S4-C5-C6 -171°; C2-C3-S8-C9 168° | 8.8 |
| 5 | C1-C2-C3-S4 118°; C2-C3-S4-C5 -173°; C3-S4-C5-C6 175°; C2-C3-S8-C9 68° | 8.8 |

## CS/C=C/P(C)C

| conformer | shape | relative energy (kJ/mol) |
| --- | --- | --- |
| 1 | C1-S2-C3-C4 172°; C3-C4-P5-C6 -129° | 0.0 |
| 2 | C1-S2-C3-C4 161°; C3-C4-P5-C6 67° | 10.5 |

## CO[C@@H]1CCN(Cl)C1

| conformer | shape | relative energy (kJ/mol) |
| --- | --- | --- |
| 1 | C1-O2-C3-C4 -176° | 0.0 |
| 2 | C1-O2-C3-C4 -78° | 0.1 |
| 3 | C1-O2-C3-C4 -78° | 0.9 |
| 4 | C1-O2-C3-C4 -72° | 2.2 |
| 5 | C1-O2-C3-C4 67° | 6.4 |